Conformers, calculated (isolated molecules, atoms numbered as in the SMILES, hydrogens last, ±0.1 kcal/mol):

**CSc1c(N(N)C(N)=O)nc2c(c1C)OC[C@H]2S(C)(=O)=O**

{"conformer": "1", "shape": "C1-S2-C3-C4 -113°; C3-C4-N5-N6 -137°; C4-N5-N6-H25 -43°; C4-N5-C7-N8 173°; N5-C7-N8-H27 -169°", "energy_above_the_lowest_kcal_per_mol": 0.00}
{"conformer": "2", "shape": "C1-S2-C3-C4 -113°; C3-C4-N5-N6 -140°; C4-N5-N6-H25 -38°; C4-N5-C7-N8 170°; N5-C7-N8-H27 -168°", "energy_above_the_lowest_kcal_per_mol": 0.24}
{"conformer": "3", "shape": "C1-S2-C3-C4 117°; C3-C4-N5-N6 -150°; C4-N5-N6-H25 -36°; C4-N5-C7-N8 169°; N5-C7-N8-H27 -169°", "energy_above_the_lowest_kcal_per_mol": 0.89}
{"conformer": "4", "shape": "C1-S2-C3-C4 -112°; C3-C4-N5-N6 -139°; C4-N5-N6-H25 -39°; C4-N5-C7-N8 170°; N5-C7-N8-H27 -19°", "energy_above_the_lowest_kcal_per_mol": 2.63}
{"conformer": "5", "shape": "C1-S2-C3-C4 -73°; C3-C4-N5-N6 -66°; C4-N5-N6-H25 -134°; C4-N5-C7-N8 -3°; N5-C7-N8-H27 169°; hydrogen bond N8-H···N10 2.26 Å", "energy_above_the_lowest_kcal_per_mol": 3.03}

**CSc1c(N)c(NC(C)=O)cc(F)c1[C@H](F)Oc1nnno1**

{"conformer": "1", "shape": "C1-S2-C3-C4 77°; C3-C4-N5-H26 9°; C4-C6-N7-C8 -174°; C6-N7-C8-C9 -173°; C12-C14-C15-F16 67°", "energy_above_the_lowest_kcal_per_mol": 0.00}
{"conformer": "2", "shape": "C1-S2-C3-C4 -80°; C3-C4-N5-H26 -11°; C4-C6-N7-C8 -169°; C6-N7-C8-C9 -176°; C12-C14-C15-F16 -122°", "energy_above_the_lowest_kcal_per_mol": 0.08}
{"conformer": "3", "shape": "C1-S2-C3-C4 87°; C3-C4-N5-H26 -121°; C4-C6-N7-C8 -172°; C6-N7-C8-C9 -176°; C12-C14-C15-F16 -124°", "energy_above_the_lowest_kcal_per_mol": 0.40}
{"conformer": "4", "shape": "C1-S2-C3-C4 80°; C3-C4-N5-H26 16°; C4-C6-N7-C8 55°; C6-N7-C8-C9 173°; C12-C14-C15-F16 -119°; hydrogen bond N5-H···O10 1.91 Å", "energy_above_the_lowest_kcal_per_mol": 1.21}
{"conformer": "5", "shape": "C1-S2-C3-C4 88°; C3-C4-N5-H26 -121°; C4-C6-N7-C8 -171°; C6-N7-C8-C9 -172°; C12-C14-C15-F16 -119°", "energy_above_the_lowest_kcal_per_mol": 1.39}

**CSc1c(N[C@](C)(C(N)=O)c2nnsn2)cnnc1Br**

{"conformer": "1", "shape": "C1-S2-C3-C4 -102°; C3-C4-N5-C6 176°; C4-N5-C6-C7 -64°; N5-C6-C8-N9 -174°; C6-C8-N9-H28 179°; hydrogen bond N5-H···O10 2.04 Å; hydrogen bond N9-H···N12 2.23 Å", "energy_above_the_lowest_kcal_per_mol": 0.00}
{"conformer": "2", "shape": "C1-S2-C3-C4 -103°; C3-C4-N5-C6 -161°; C4-N5-C6-C7 56°; N5-C6-C8-N9 -43°; C6-C8-N9-H28 175°", "energy_above_the_lowest_kcal_per_mol": 1.84}
{"conformer": "3", "shape": "C1-S2-C3-C4 -104°; C3-C4-N5-C6 161°; C4-N5-C6-C7 180°; N5-C6-C8-N9 41°; C6-C8-N9-H28 -176°", "energy_above_the_lowest_kcal_per_mol": 2.29}
{"conformer": "4", "shape": "C1-S2-C3-C4 102°; C3-C4-N5-C6 -148°; C4-N5-C6-C7 -83°; N5-C6-C8-N9 32°; C6-C8-N9-H28 7°", "energy_above_the_lowest_kcal_per_mol": 2.55}
{"conformer": "5", "shape": "C1-S2-C3-C4 -103°; C3-C4-N5-C6 171°; C4-N5-C6-C7 72°; N5-C6-C8-N9 169°; C6-C8-N9-H28 22°", "energy_above_the_lowest_kcal_per_mol": 2.85}

**CSc1c(NC[C@H]2CCCCN2)cnnc1OC(F)(F)F**

{"conformer": "1", "shape": "C1-S2-C3-C4 -114°; C3-C4-N5-C6 -170°; C4-N5-C6-C7 -178°; N5-C6-C7-C8 -179°; N15-C16-O17-C18 -6°; C6 on C7 equatorial", "energy_above_the_lowest_kcal_per_mol": 0.00}
{"conformer": "2", "shape": "C1-S2-C3-C4 110°; C3-C4-N5-C6 162°; C4-N5-C6-C7 -74°; N5-C6-C7-C8 174°; N15-C16-O17-C18 0°; C6 on C7 equatorial", "energy_above_the_lowest_kcal_per_mol": 1.37}
{"conformer": "3", "shape": "C1-S2-C3-C4 118°; C3-C4-N5-C6 -165°; C4-N5-C6-C7 69°; N5-C6-C7-C8 60°; N15-C16-O17-C18 -2°; C6 on C7 equatorial", "energy_above_the_lowest_kcal_per_mol": 1.61}
{"conformer": "4", "shape": "C1-S2-C3-C4 116°; C3-C4-N5-C6 -162°; C4-N5-C6-C7 67°; N5-C6-C7-C8 58°; N15-C16-O17-C18 2°; C6 on C7 equatorial", "energy_above_the_lowest_kcal_per_mol": 1.62}

**CSc1c(NOC(C)=O)ncc(NC(C)=O)c1Cl**

{"conformer": "1", "shape": "C1-S2-C3-C4 -75°; C3-C4-N5-O6 -166°; C4-N5-O6-C7 70°; N5-O6-C7-C8 -171°; C11-C12-N13-C14 2°", "energy_above_the_lowest_kcal_per_mol": 0.00}
{"conformer": "2", "shape": "C1-S2-C3-C4 -75°; C3-C4-N5-O6 -165°; C4-N5-O6-C7 71°; N5-O6-C7-C8 -172°; C11-C12-N13-C14 5°", "energy_above_the_lowest_kcal_per_mol": 0.03}
{"conformer": "3", "shape": "C1-S2-C3-C4 -74°; C3-C4-N5-O6 -161°; C4-N5-O6-C7 -91°; N5-O6-C7-C8 174°; C11-C12-N13-C14 -3°", "energy_above_the_lowest_kcal_per_mol": 1.40}
{"conformer": "4", "shape": "C1-S2-C3-C4 42°; C3-C4-N5-O6 57°; C4-N5-O6-C7 110°; N5-O6-C7-C8 -178°; C11-C12-N13-C14 2°; hydrogen bond N5-H···O9 2.02 Å", "energy_above_the_lowest_kcal_per_mol": 2.75}
{"conformer": "5", "shape": "C1-S2-C3-C4 -101°; C3-C4-N5-O6 60°; C4-N5-O6-C7 -132°; N5-O6-C7-C8 -12°; C11-C12-N13-C14 -1°", "energy_above_the_lowest_kcal_per_mol": 2.95}

**CSc1c(O)cccc1[Si](C)(C)CS(N)(=O)=O**

{"conformer": "1", "shape": "C1-S2-C3-C4 82°; C3-C4-O5-H21 9°; C8-C9-Si10-C11 -124°; C9-Si10-C13-S14 -47°; Si10-C13-S14-N15 73°", "energy_above_the_lowest_kcal_per_mol": 0.00}
{"conformer": "2", "shape": "C1-S2-C3-C4 -76°; C3-C4-O5-H21 -9°; C8-C9-Si10-C11 1°; C9-Si10-C13-S14 -59°; Si10-C13-S14-N15 -174°", "energy_above_the_lowest_kcal_per_mol": 0.71}
{"conformer": "3", "shape": "C1-S2-C3-C4 -83°; C3-C4-O5-H21 -8°; C8-C9-Si10-C11 1°; C9-Si10-C13-S14 173°; Si10-C13-S14-N15 176°", "energy_above_the_lowest_kcal_per_mol": 0.89}
{"conformer": "4", "shape": "C1-S2-C3-C4 -82°; C3-C4-O5-H21 -8°; C8-C9-Si10-C11 121°; C9-Si10-C13-S14 -167°; Si10-C13-S14-N15 75°", "energy_above_the_lowest_kcal_per_mol": 1.37}